**Conformers (calculated, gas phase, atoms numbered as in the SMILES, hydrogens last, ±0.1 kcal/mol)**

CP(C)OC(=O)[C@H]1Cc2c(C#N)ncnc21

conformer: shape | energy above the lowest (kcal/mol)
1: C1-P2-O4-C5 -76°; P2-O4-C5-O6 3°; O4-C5-C7-C8 177° | 0.00
2: C1-P2-O4-C5 179°; P2-O4-C5-O6 -11°; O4-C5-C7-C8 176° | 0.26
3: C1-P2-O4-C5 -78°; P2-O4-C5-O6 10°; O4-C5-C7-C8 -50° | 0.88

CSc1c(Cl)nnn1C(C)=O

1: C1-S2-C3-C4 -115°; N7-N8-C9-C10 -9° | 0.00
2: C1-S2-C3-C4 -65°; N7-N8-C9-C10 -151° | 6.03

17
CSc1c(Cl)nnn1C(C)=O conformer 1, 0.00 kcal/mol
C 2.3529 1.2921 -0.5796
S 0.7233 1.9529 -0.9918
C -0.2260 0.5036 -1.0759
C -0.8564 -0.0439 -2.1672
Cl -0.7727 0.4663 -3.7806
N -1.6138 -1.1115 -1.7967
N -1.4954 -1.2678 -0.5194
N -0.6666 -0.3036 -0.0481
C -0.3898 -0.2520 1.3521
C -1.2350 -1.1586 2.1911
O 0.4651 0.4816 1.7648
H 3.0207 2.1506 -0.5928
H 2.3418 0.8505 0.4110
H 2.6713 0.5789 -1.3345
H -2.2894 -0.9381 2.0439
H -0.9504 -1.0068 3.2262
H -1.0799 -2.1941 1.8976

17
CSc1c(Cl)nnn1C(C)=O conformer 2, 6.03 kcal/mol
C -0.1044 2.2774 1.2756
S -0.0804 0.4899 1.5612
C -0.8242 -0.0487 0.0831
C -2.1039 0.1583 -0.3711
Cl -3.3675 0.9571 0.4319
N -2.2553 -0.3661 -1.6121
N -1.1296 -0.8975 -1.9700
N -0.2372 -0.7163 -0.9673
C 1.0823 -1.2885 -1.1527
C 1.8187 -1.6835 0.0892
O 1.4861 -1.4412 -2.2655
H 0.3194 2.7232 2.1724
H -1.1243 2.6253 1.1431
H 0.5071 2.5330 0.4157
H 1.1587 -2.1712 0.8030
H 2.6215 -2.3500 -0.2084
H 2.2330 -0.8013 0.5721